Computed conformers (gas phase, atoms numbered as in the SMILES, hydrogens last, machine-learned potential, ±0.1 kcal/mol)

**O=C(N[C@H]1CO1)N[C@]12CCC[C@@H]1CCNCC2**

conformer: shape | relative energy (kcal/mol)
1: O1-C2-N3-C4 173°; C2-N3-C4-C5 -152°; O1-C2-N7-C8 -12°; C2-N7-C8-C9 53°; hydrogen bond N7-H···N15 2.02 Å | 0.00
2: O1-C2-N3-C4 -16°; C2-N3-C4-C5 -170°; O1-C2-N7-C8 -12°; C2-N7-C8-C9 53°; hydrogen bond N7-H···N15 2.08 Å | 0.15
3: O1-C2-N3-C4 -14°; C2-N3-C4-C5 -178°; O1-C2-N7-C8 161°; C2-N7-C8-C9 -155°; hydrogen bond N3-H···N15 1.91 Å | 1.06
4: O1-C2-N3-C4 -17°; C2-N3-C4-C5 -172°; O1-C2-N7-C8 17°; C2-N7-C8-C9 -58°; hydrogen bond N7-H···N15 2.22 Å | 1.76
5: O1-C2-N3-C4 155°; C2-N3-C4-C5 -21°; O1-C2-N7-C8 8°; C2-N7-C8-C9 -59°; hydrogen bond N7-H···O6 2.14 Å | 2.14

**O=C(N[C@H]1CO1)N[C@@]12CCC[C@H]1CCNCC2**

1: O1-C2-N3-C4 -14°; C2-N3-C4-C5 -172°; O1-C2-N7-C8 -14°; C2-N7-C8-C9 66°; hydrogen bond N7-H···N15 2.25 Å | 0.00
2: O1-C2-N3-C4 166°; C2-N3-C4-C5 -152°; O1-C2-N7-C8 15°; C2-N7-C8-C9 -53°; hydrogen bond N7-H···N15 2.11 Å | 1.47
3: O1-C2-N3-C4 -15°; C2-N3-C4-C5 -171°; O1-C2-N7-C8 -14°; C2-N7-C8-C9 57°; hydrogen bond N7-H···N15 2.28 Å | 1.85
4: O1-C2-N3-C4 175°; C2-N3-C4-C5 64°; O1-C2-N7-C8 -14°; C2-N7-C8-C9 67°; hydrogen bond N7-H···N15 2.30 Å | 2.26
5: O1-C2-N3-C4 13°; C2-N3-C4-C5 46°; O1-C2-N7-C8 15°; C2-N7-C8-C9 -55°; hydrogen bond N7-H···N15 2.08 Å | 2.79

**O=C(N[C@H]1CO1)N[C@@]12CCC[C@@H]1CCNCC2**

1: O1-C2-N3-C4 -15°; C2-N3-C4-C5 -172°; O1-C2-N7-C8 -15°; C2-N7-C8-C9 67° | 0.00
2: O1-C2-N3-C4 171°; C2-N3-C4-C5 -146°; O1-C2-N7-C8 -17°; C2-N7-C8-C9 58°; hydrogen bond N7-H···N15 2.18 Å | 0.60
3: O1-C2-N3-C4 -17°; C2-N3-C4-C5 -175°; O1-C2-N7-C8 154°; C2-N7-C8-C9 -143°; hydrogen bond N3-H···N15 1.89 Å | 1.79